Reaction enthalpies from bond strengths (calculated, isolated molecules, 298.15 K, bond dissociation enthalpies in kJ/mol, ±2 kJ/mol)

COc1ccccc1CNP(C)C + methane (C) -> CCNP(C)C + anisole (COc1ccccc1); broken C-C in COc1ccccc1CNP(C)C 402.7, C-H in methane (C) 438.0; formed C-C in CCNP(C)C 341.7, C-H in anisole (COc1ccccc1) 470.7; ΔH 840.7 - 812.4 = 28.3 kJ/mol

NC(=O)c1c[nH]c2cc(O)ccc12 + hydrogen chloride (Cl) -> NC(=O)c1c[nH]c2cc(O)cc(Cl)c12 + hydrogen ([H][H]); broken C-H in NC(=O)c1c[nH]c2cc(O)ccc12 466.1, Cl-H in hydrogen chloride (Cl) 431.1; formed C-Cl in NC(=O)c1c[nH]c2cc(O)cc(Cl)c12 388.0, H-H in hydrogen ([H][H]) 435.4; ΔH 897.2 - 823.4 = 73.8 kJ/mol